Computed conformers (isolated molecules, atoms numbered as in the SMILES, hydrogens last, machine-learned potential, ±0.4 kJ/mol)

N[C@@H]1CCCC[C@@H]1C(=O)O

conformer	shape	relative energy (kJ/mol)
1	H11-N1-C2-C3 -46°; C6-C7-C8-O9 24°; C7-C8-O10-H23 4°; N1 on C2 equatorial; C8 on C7 axial; hydrogen bond O10-H···N1 1.74 Å	0.00
2	H11-N1-C2-C3 47°; C6-C7-C8-O9 84°; C7-C8-O10-H23 -2°; N1 on C2 axial; C8 on C7 equatorial; hydrogen bond O10-H···N1 1.75 Å	5.75
3	H11-N1-C2-C3 -53°; C6-C7-C8-O9 -123°; C7-C8-O10-H23 180°; N1 on C2 axial; C8 on C7 equatorial; hydrogen bond N1-H···O9 2.24 Å	6.65
4	H11-N1-C2-C3 54°; C6-C7-C8-O9 -116°; C7-C8-O10-H23 180°; N1 on C2 equatorial; C8 on C7 axial	7.94
5	H11-N1-C2-C3 63°; C6-C7-C8-O9 -127°; C7-C8-O10-H23 179°; N1 on C2 axial; C8 on C7 equatorial; hydrogen bond N1-H···O9 2.29 Å	11.11

N[C@@H]1CCCC[C@H]1C(=O)O

conformer	shape	relative energy (kJ/mol)
1	H11-N1-C2-C3 -69°; C6-C7-C8-O9 -17°; C7-C8-O10-H23 -5°; N1 on C2 equatorial; C8 on C7 equatorial; hydrogen bond O10-H···N1 1.74 Å	0.00
2	H11-N1-C2-C3 65°; C6-C7-C8-O9 103°; C7-C8-O10-H23 177°; N1 on C2 equatorial; C8 on C7 equatorial	4.46
3	H11-N1-C2-C3 -56°; C6-C7-C8-O9 126°; C7-C8-O10-H23 -179°; N1 on C2 axial; C8 on C7 axial	13.39
4	H11-N1-C2-C3 -175°; C6-C7-C8-O9 -2°; C7-C8-O10-H23 179°; N1 on C2 axial; C8 on C7 axial	16.09

C1C[C@@H]2NSC[C@H]2O1

conformer	shape	relative energy (kJ/mol)
1	differs in other angles	0.00
2	differs in other angles	11.54

C[C@@H](C1CCCCCC1)[C@@H]1CCCCNC1

conformer	shape	relative energy (kJ/mol)
1	C1-C2-C3-C4 163°; C1-C2-C10-C11 69°	0.00
2	C1-C2-C3-C4 -87°; C1-C2-C10-C11 -68°	0.34
3	C1-C2-C3-C4 179°; C1-C2-C10-C11 60°	1.54
4	C1-C2-C3-C4 -78°; C1-C2-C10-C11 164°	2.56
5	C1-C2-C3-C4 48°; C1-C2-C10-C11 61°	7.48

CC[C@@H](N)Cc1ccc(N)cc1

conformer	shape	relative energy (kJ/mol)
1	C1-C2-C3-N4 61°; C2-C3-N4-H19 177°; C2-C3-C5-C6 177°; C3-C5-C6-C7 -77°; C8-C9-N10-H25 -27°	0.00
2	C1-C2-C3-N4 174°; C2-C3-N4-H19 -179°; C2-C3-C5-C6 179°; C3-C5-C6-C7 -78°; C8-C9-N10-H25 -156°	1.57
3	C1-C2-C3-N4 63°; C2-C3-N4-H19 58°; C2-C3-C5-C6 -65°; C3-C5-C6-C7 92°; C8-C9-N10-H25 156°	4.16
4	C1-C2-C3-N4 174°; C2-C3-N4-H19 177°; C2-C3-C5-C6 -179°; C3-C5-C6-C7 105°; C8-C9-N10-H25 156°	4.60
5	C1-C2-C3-N4 -61°; C2-C3-N4-H19 -52°; C2-C3-C5-C6 59°; C3-C5-C6-C7 71°; C8-C9-N10-H25 27°	7.97

NC/C(O)=C/c1ccc(C(F)(F)F)cc1

conformer	shape	relative energy (kJ/mol)
1	H16-N1-C2-C3 159°; N1-C2-C3-O4 -36°; C2-C3-O4-H20 15°; C3-C5-C6-C7 177°; C8-C9-C10-F11 -127°; hydrogen bond O4-H···N1 2.00 Å	0.00
2	H16-N1-C2-C3 -81°; N1-C2-C3-O4 -36°; C2-C3-O4-H20 15°; C3-C5-C6-C7 -3°; C8-C9-C10-F11 139°; hydrogen bond O4-H···N1 1.99 Å	0.02
3	H16-N1-C2-C3 -159°; N1-C2-C3-O4 36°; C2-C3-O4-H20 -15°; C3-C5-C6-C7 180°; C8-C9-C10-F11 70°; hydrogen bond O4-H···N1 1.99 Å	0.08
4	H16-N1-C2-C3 57°; N1-C2-C3-O4 61°; C2-C3-O4-H20 -171°; C3-C5-C6-C7 41°; C8-C9-C10-F11 40°	15.50
5	H16-N1-C2-C3 -58°; N1-C2-C3-O4 -61°; C2-C3-O4-H20 -174°; C3-C5-C6-C7 -139°; C8-C9-C10-F11 166°	15.76